## Geometry, calculated (gas phase, Å, at the energy minimum)

26
C8H13BO4
C 0.4609 -0.5264 0.2638
H -3.5316 -1.4935 0.2746
H 3.0846 1.9964 1.4549
C -1.7942 -0.5712 -0.8437
H -1.9836 -0.0563 -3.0388
H -1.4785 -1.5731 -1.1295
O -1.0009 1.3185 0.3244
H -3.3757 0.2751 0.3956
C 2.7453 -0.5417 1.3708
C -3.2266 -0.5901 -0.2471
H -2.3057 1.2682 -1.8947
H 2.8334 -1.4939 0.8525
B 4.0364 0.3630 1.1770
C -3.7747 -0.3373 -1.6674
O 1.2851 1.3292 1.4318
H 5.9414 0.3619 0.8740
C 1.4625 0.1557 1.0342
H 0.6382 -1.5367 -0.0673
O 5.2179 -0.2661 0.9306
H 2.7025 -0.7672 2.4428
H -4.6198 0.3376 -1.7700
C -0.7203 0.0823 -0.0554
H -3.9994 -1.2727 -2.1772
C -2.3802 0.1952 -2.0585
H -0.2108 1.6311 0.8387
O 3.9942 1.7119 1.2839
SMILES: O=C(/C=C(\O)C1CCC1)CB(O)O

39
C12H17N7O2S
H 2.0388 -4.9819 0.4706
N -2.7465 7.3375 -1.7099
C 2.3852 -0.5391 0.6245
H 1.7942 -4.2255 2.0264
H 3.0340 -2.8762 -0.4119
N -2.9537 1.2458 -2.2182
C -0.1812 -2.3983 1.2489
H -2.7428 3.7317 -2.0977
H -0.2532 -4.4733 0.7165
N -2.6535 5.9862 -1.7197
H 3.8816 -3.5862 0.9326
O -1.3884 3.7727 0.7558
H 0.3220 -2.2577 2.2051
C 1.8085 -4.0276 0.9498
C 1.1617 -0.7771 -0.2543
C -2.1190 5.5411 -0.6117
H -1.2319 -2.5694 1.4845
N -2.2818 3.2876 -1.3170
H 3.9197 -1.4733 1.7579
C 2.9621 -3.0643 0.6630
H 0.3607 -3.4631 -0.5581
H -0.3954 -0.2586 1.1335
C 2.9129 -1.7329 1.4276
C -1.8819 4.0966 -0.3007
C -2.2206 1.9008 -1.3446
S -1.7273 6.7910 0.4540
C 0.3980 -3.6200 0.5222
H 0.9861 0.1280 -0.8367
N -2.3066 7.9074 -0.6494
H 1.3590 -1.5785 -0.9678
N -2.5717 -0.0430 -1.9631
N -1.4086 1.1605 -0.5473
H 2.1874 0.2952 1.3017
O -1.1868 -1.2026 -0.5237
H -2.9792 -0.8133 -2.4587
C -0.1263 -1.0898 0.4811
H 3.1839 -0.2041 -0.0407
C -1.6744 -0.0604 -0.9672
H 2.3349 -1.8660 2.3428
SMILES: O=C(Nc1n[nH]c(OC2CCCCCCC2)n1)c1nnns1

18
C7H8O3
H -0.3206 1.3448 3.0292
O -0.9827 -1.6614 2.4146
H 2.0798 0.4462 -2.3570
C -0.3452 0.7861 -0.3615
H 2.0661 -1.0676 -3.4108
H -0.6243 1.3792 -1.2225
C 1.5485 -0.4297 -2.7068
H -2.2763 -0.1610 2.7517
H 0.4534 -1.0435 0.3336
O -1.2982 2.4106 1.0303
C 0.2113 -0.4210 -0.5199
C -1.2568 -0.4889 2.4890
C 0.5051 -1.0031 -1.8445
H 0.7269 0.1985 2.1410
C -0.6765 1.3699 0.9502
O 0.1654 -0.2195 -2.9817
C -0.2714 0.6219 2.2166
H 0.2954 -2.0615 -1.9514
SMILES: O=CCC(=O)/C=C/[C@@H]1CO1

18
C7H8O3
H 0.6235 3.4871 1.0599
C -0.2149 -2.0950 0.2758
H -1.6582 2.7646 0.5004
C -0.8772 2.3952 -0.1604
C 0.1615 0.1661 -0.7720
H 0.8512 -1.6510 -1.5416
O -0.8851 0.5360 1.3345
C 0.6370 -3.2077 0.7181
H -1.1782 2.4497 -1.2045
O -0.4129 -3.4331 -0.2112
H -0.9761 -1.7360 0.9507
C -0.5699 0.9566 0.2391
C 0.3086 -1.1671 -0.7371
H 0.5804 0.7208 -1.6015
H 0.4799 -3.6175 1.7070
C 0.3823 3.2115 0.0200
H 1.6367 -3.3002 0.3117
O 1.1117 3.5199 -0.8890
SMILES: O=CCC(=O)/C=C\[C@@H]1CO1

23
C10H8N2O2S
C 1.6887 -0.2219 -3.4716
C 1.0617 2.1940 2.6554
H -0.3291 1.0926 3.8283
C 0.3418 0.8936 2.9999
C -0.3194 -1.1080 -2.7532
C -0.4914 -0.5166 -0.2778
C 0.1426 -0.5449 -1.5870
C 0.5706 -0.9227 -3.8370
H -2.2587 -1.6636 -0.7816
H -3.1657 -1.4598 1.5310
H 2.5231 0.0598 -4.0914
H 1.1166 0.2129 3.3647
H -1.2608 -1.6299 -2.8328
C -2.2166 -1.0131 1.2655
O 1.1933 3.0636 3.4713
O 1.5884 2.2904 1.4315
H 0.3935 -1.2868 -4.8364
C -0.4133 0.1893 1.9081
N -1.5823 -0.3557 2.2417
H 1.3108 1.5086 0.9117
C -1.7172 -1.1284 -0.0178
N 0.1549 0.1343 0.6997
S 1.6687 0.2123 -1.8223
SMILES: O=C(O)Cc1nccc(-c2cccs2)n1

21
C6H13NO
H 2.9036 0.9081 -0.3695
H 2.8027 -0.8546 -0.3295
H 0.4650 -1.9015 -0.0054
H -1.5831 1.3433 1.4256
C -1.1284 1.0227 0.4909
O -0.9843 -0.2850 -2.1226
C -1.7258 -0.8877 -1.0781
H 0.7475 1.4727 1.5035
H 2.6575 0.0737 1.1788
H -1.8655 -0.9752 1.0477
C 0.2365 -0.9589 0.4938
C 2.4109 0.0624 0.1069
H -1.7069 -1.9788 -1.1817
N 0.9825 0.1400 -0.1137
H -1.6403 1.5261 -0.3269
H 0.4875 -1.0612 1.5623
H 0.6340 2.2173 -0.1021
H -2.7621 -0.5622 -1.1877
C 0.3749 1.3322 0.4771
H -0.0930 -0.1216 -1.7764
C -1.2133 -0.5117 0.3072
SMILES: CN1CC[C@@H](CO)C1